Geometry of C=C(CO/C=C/c1ccc(F)cc1)[N+](=O)[O-], C11H10FNO3, computed (isolated molecules, Å, at the energy minimum):

26
C=C(CO/C=C/c1ccc(F)cc1)[N+](=O)[O-] C11H10FNO3
H 1.547 0.309 -1.788
O 1.492 -1.181 -0.356
C -3.507 -0.305 2.280
H -2.308 1.937 -0.624
C 0.249 -0.956 0.140
O 5.385 0.304 -2.438
F -5.574 0.809 2.230
C -1.775 0.339 0.705
N 4.263 0.553 -2.034
C -3.925 1.473 0.694
C -0.433 0.196 0.126
C -2.641 1.308 0.190
H -0.156 -1.864 0.562
H -1.561 -1.177 2.218
H -3.859 -0.907 3.105
H -4.599 2.216 0.297
C 2.127 -0.066 -0.941
C 3.478 -0.513 -1.398
H 2.221 0.748 -0.218
H 5.000 -1.915 -1.665
C -2.225 -0.453 1.767
C 4.007 -1.723 -1.291
H -0.019 1.074 -0.351
H 3.435 -2.509 -0.826
O 3.713 1.647 -2.114
C -4.336 0.656 1.730

Rotational constants (GHz): 2.026, 0.153, 0.143